## Computed geometry (isolated molecules, Å, at the energy minimum)

### F[C@H](Cl)[C@@H]1CO1, C3H4ClFO

10
C3H4ClFO
H -0.266 -1.955 1.195
C -0.033 0.999 -0.681
H 0.720 1.386 -1.362
H -0.386 -0.212 1.786
C -0.032 -0.911 1.042
F -0.053 1.787 0.424
H 0.139 -1.121 -1.150
Cl -1.599 1.118 -1.509
O 1.299 -0.655 0.568
C 0.212 -0.436 -0.314

Rotational constants (GHz): 5.877, 1.918, 1.675

### CC(=O)[C@H]1[C@H](C)CS[C@H](B(O)O)[C@@]1(C)NN, C9H19BN2O3S

35
C9H19BN2O3S
H -1.644 0.360 1.808
H 1.882 -1.772 2.274
H -2.180 0.326 -1.664
H -1.567 2.475 -0.621
H -0.415 -1.877 1.306
H 0.183 -3.370 -0.592
H 1.551 0.614 -3.356
O -0.708 0.465 -3.942
H -0.537 2.497 0.812
C -0.835 0.520 -0.051
B -0.228 0.320 -2.670
H 2.393 1.705 2.804
C -0.674 2.043 -0.171
N -3.147 0.790 0.508
S -1.346 -1.842 -1.482
H 2.201 2.060 1.062
C 0.477 -0.097 0.495
C 0.217 -2.285 -0.700
C 0.426 -1.627 0.658
O 0.179 0.511 2.798
H 2.998 0.580 1.555
C 0.882 0.561 1.807
H 0.184 2.298 -0.793
C -1.167 -0.026 -1.450
O 1.124 0.461 -2.509
H 1.254 0.130 -0.237
C 2.204 1.278 1.823
H 1.049 -2.039 -1.364
C 1.720 -2.159 1.268
H 2.580 -1.889 0.651
H -3.283 1.636 1.050
N -1.921 0.144 0.858
H -1.649 0.304 -4.011
H 1.689 -3.247 1.336
H -3.894 0.152 0.741

Rotational constants (GHz): 0.608, 0.404, 0.379

### C1CC[C@H]2CC[C@H]3CCN[C@@H]3[C@H]2CNC1, C13H24N2

39
C13H24N2
H 0.529 -3.259 1.682
H -2.313 -2.086 1.886
H 2.500 -1.837 1.126
N -2.253 -0.852 -0.966
H 0.206 -1.589 2.125
C 1.614 -1.816 0.489
C 0.184 3.242 -0.653
H -0.620 -2.879 -0.504
H -1.131 -0.109 0.598
H 2.345 -0.284 -0.797
H 1.741 4.145 0.483
C 1.576 0.678 0.941
H -0.712 0.853 -2.525
H 0.623 3.187 1.442
C 2.152 2.033 0.475
H 0.914 1.371 -2.118
H 2.579 1.934 -0.527
C -3.130 -1.682 -0.105
H -0.519 4.059 -0.484
C 1.176 3.209 0.500
N -0.571 2.004 -0.777
H -3.804 -1.030 0.447
C -0.815 -2.206 0.342
H -2.086 -1.361 -1.829
H 0.603 0.841 1.404
H 2.990 2.288 1.126
H 2.227 0.288 1.728
C 0.377 -2.257 1.276
C 1.481 -0.417 -0.137
H -3.741 -2.335 -0.726
H -2.467 -3.540 0.904
H 0.376 -1.079 -1.838
H 0.722 3.475 -1.583
C -2.219 -2.480 0.872
H 1.784 -2.545 -0.311
C -0.985 -0.807 -0.234
C -0.024 1.004 -1.690
H -1.531 2.189 -1.017
C 0.221 -0.352 -1.028

Rotational constants (GHz): 0.974, 0.469, 0.368

### C#C[C@]1(C[C@H](NC)c2cc(O)cc(P(C)C)c2)CCCCCO1, C19H28NO2P

51
C19H28NO2P
H -0.700 1.018 5.241
H -1.136 1.091 0.918
H -2.248 -4.986 1.459
H 0.469 -1.992 0.154
H 5.116 -0.661 -2.953
H -0.996 -1.212 -0.430
H 0.837 2.568 1.393
C 1.341 0.133 -1.034
C 0.743 0.442 -2.253
H -3.802 -0.505 2.718
H 1.044 -1.721 2.519
H -0.507 3.327 0.515
H -0.295 0.748 -2.247
H -1.001 -0.706 5.275
H -1.375 -0.027 -5.903
H 1.238 0.216 1.078
H -0.605 2.407 -3.831
C 1.475 0.379 -3.439
C 3.416 -0.301 -2.174
H 0.805 3.153 -4.609
H -0.224 -2.166 3.629
O 4.729 -0.664 -2.076
H 3.394 -0.047 -4.310
C -0.774 -0.248 -5.021
C 0.243 2.540 0.468
C 0.152 -0.059 3.588
C 0.013 2.415 -4.729
C -0.959 0.164 4.613
O -1.997 -0.573 1.815
H -2.689 -1.666 3.439
H 0.153 0.756 2.863
C 0.063 -1.418 2.889
C -0.916 -1.493 1.693
C 2.818 0.003 -3.393
C -0.234 -1.181 0.351
H -3.083 0.455 4.804
C 2.681 -0.237 -0.997
H -0.507 -1.303 -5.046
C -1.871 -3.996 1.531
H 1.111 -0.017 4.107
C -1.448 -2.869 1.601
P 0.755 0.770 -5.080
H -2.353 1.365 3.491
H -0.601 2.710 -5.580
C -2.336 0.401 4.007
N -0.408 1.263 0.239
H -1.370 -0.053 -4.129
H 3.170 -0.471 -0.060
C -2.765 -0.661 3.014
H 0.915 2.762 -0.361
C 0.521 0.146 0.243

Rotational constants (GHz): 0.383, 0.121, 0.116